Conformers, calculated (gas phase, atoms numbered as in the SMILES, hydrogens last, ±0.1 kcal/mol)

CNCOB(OCN)[C@@]1(Cl)C[C@H](N)[C@H](S(N)(=O)=O)N1

conformer: shape | ΔE (kcal/mol)
1: C1-N2-C3-O4 63°; N2-C3-O4-B5 -107°; C3-O4-B5-O6 5°; O4-B5-O6-C7 -168°; B5-O6-C7-N8 97°; hydrogen bond N16-H···N13 2.22 Å | 0.00
2: C1-N2-C3-O4 -60°; N2-C3-O4-B5 -131°; C3-O4-B5-O6 -31°; O4-B5-O6-C7 -25°; B5-O6-C7-N8 -99° | 10.60

CS(=O)(=O)c1c(CC#N)cccc1COc1cnccn1

1: C1-S2-C5-C6 -93°; C5-C6-C7-C8 70°; C12-C13-C14-O15 114°; C13-C14-O15-C16 169°; C14-O15-C16-C17 -175° | 0.00
2: C1-S2-C5-C6 95°; C5-C6-C7-C8 -68°; C12-C13-C14-O15 -114°; C13-C14-O15-C16 79°; C14-O15-C16-C17 -178° | 0.20
3: C1-S2-C5-C6 -97°; C5-C6-C7-C8 68°; C12-C13-C14-O15 19°; C13-C14-O15-C16 -180°; C14-O15-C16-C17 -179° | 0.76
4: C1-S2-C5-C6 95°; C5-C6-C7-C8 -70°; C12-C13-C14-O15 -14°; C13-C14-O15-C16 93°; C14-O15-C16-C17 174° | 0.95
5: C1-S2-C5-C6 -88°; C5-C6-C7-C8 -97°; C12-C13-C14-O15 114°; C13-C14-O15-C16 171°; C14-O15-C16-C17 -176° | 2.88